Calculated vibrations (isolated molecules, harmonic)

N#C[C@@H]1CC[C@@H]([SiH3])CC1, C7H13NSi:

Vibrational wavenumbers, cm⁻¹: 67, 121, 133, 169, 191, 236, 289, 299, 388, 440, 476, 537, 546, 600, 644, 767, 800, 830, 907, 910, 938, 957, 962, 963, 975, 1043, 1060, 1073, 1107, 1114, 1155, 1213, 1248, 1274, 1308, 1309, 1335, 1338, 1369, 1378, 1390, 1406, 1487, 1491, 1496, 1505, 2239, 2246, 2248, 2290, 2994, 3011, 3016, 3032, 3039, 3045, 3073, 3076, 3094, 3097
Zero-point energy: 483 kJ/mol
Entropy at 298.15 K (vibrations below 60 cm^-1 counted as 60): 404.6 J/(mol K)
Rotational constants (GHz): 4.081, 0.659, 0.593

N#C[C@@H]1CC[C@@H](c2ccc(C(F)(F)F)cc2)CC1, C14H14F3N:

Vibrational wavenumbers, cm⁻¹: 4, 30, 41, 52, 115, 120, 162, 178, 200, 230, 266, 275, 343, 364, 404, 412, 425, 444, 476, 481, 522, 534, 558, 585, 614, 645, 672, 761, 768, 795, 800, 854, 854, 856, 909, 914, 954, 973, 987, 991, 1036, 1045, 1062, 1076, 1093, 1117, 1117, 1140, 1166, 1178, 1206, 1207, 1226, 1248, 1264, 1282, 1318, 1320, 1334, 1338, 1343, 1359, 1363, 1371, 1380, 1404, 1407, 1453, 1486, 1493, 1497, 1507, 1559, 1628, 1669, 2290, 3012, 3026, 3030, 3032, 3040, 3046, 3084, 3087, 3097, 3100, 3180, 3181, 3209, 3211
Zero-point energy: 669 kJ/mol
Entropy at 298.15 K (vibrations below 60 cm^-1 counted as 60): 527.8 J/(mol K)
Rotational constants (GHz): 1.689, 0.136, 0.136

N#C[C@@H]1CC[C@@H](c2ccc(F)cc2)CC1, C13H14FN:

Vibrational wavenumbers, cm⁻¹: 35, 47, 65, 139, 140, 212, 226, 232, 246, 342, 401, 408, 423, 436, 443, 480, 524, 532, 563, 582, 645, 736, 772, 800, 818, 830, 848, 861, 909, 912, 953, 954, 975, 985, 1034, 1045, 1062, 1075, 1106, 1117, 1134, 1166, 1178, 1222, 1247, 1262, 1267, 1281, 1311, 1320, 1323, 1336, 1337, 1358, 1370, 1380, 1403, 1406, 1452, 1486, 1492, 1496, 1507, 1553, 1643, 1659, 2290, 3009, 3023, 3029, 3031, 3039, 3045, 3083, 3086, 3096, 3099, 3178, 3179, 3214, 3215
Zero-point energy: 635 kJ/mol
Entropy at 298.15 K (vibrations below 60 cm^-1 counted as 60): 470.8 J/(mol K)
Rotational constants (GHz): 2.428, 0.225, 0.225

N#C[C@@H]1CC[C@@H](c2ccc(N)cc2)CC1, C13H16N2:

Vibrational wavenumbers, cm⁻¹: 35, 47, 64, 137, 139, 204, 228, 232, 244, 270, 338, 388, 393, 416, 437, 442, 478, 525, 529, 562, 587, 640, 652, 742, 775, 799, 823, 829, 841, 860, 908, 911, 948, 953, 970, 983, 1032, 1044, 1061, 1074, 1088, 1117, 1131, 1146, 1166, 1200, 1224, 1246, 1263, 1279, 1305, 1315, 1319, 1334, 1336, 1354, 1361, 1369, 1379, 1405, 1406, 1472, 1486, 1492, 1496, 1506, 1559, 1632, 1657, 1675, 2290, 3005, 3023, 3028, 3031, 3038, 3045, 3082, 3085, 3093, 3097, 3164, 3165, 3180, 3182, 3565, 3667
Zero-point energy: 700 kJ/mol
Entropy at 298.15 K (vibrations below 60 cm^-1 counted as 60): 480.1 J/(mol K)
Rotational constants (GHz): 2.420, 0.230, 0.230

N#C[C@@H]1CC[C@H](c2ccccc2)CC1, C13H15N:

Vibrational wavenumbers, cm⁻¹: 38, 49, 96, 136, 148, 246, 257, 277, 291, 353, 411, 427, 432, 475, 536, 583, 614, 628, 668, 713, 770, 794, 800, 826, 859, 880, 912, 940, 942, 955, 988, 1006, 1015, 1025, 1052, 1056, 1089, 1093, 1105, 1129, 1173, 1176, 1201, 1207, 1218, 1249, 1292, 1310, 1323, 1336, 1343, 1355, 1370, 1377, 1385, 1393, 1414, 1486, 1488, 1491, 1497, 1504, 1533, 1632, 1653, 2286, 3003, 3034, 3037, 3038, 3040, 3068, 3086, 3089, 3095, 3097, 3167, 3171, 3186, 3195, 3208
Zero-point energy: 657 kJ/mol
Entropy at 298.15 K (vibrations below 60 cm^-1 counted as 60): 450.8 J/(mol K)
Rotational constants (GHz): 1.604, 0.383, 0.353

N#C[C@@H]1CC[C@@H](c2ccccc2)CC1, C13H15N:

Vibrational wavenumbers, cm⁻¹: 37, 50, 80, 148, 150, 230, 241, 258, 291, 349, 410, 440, 449, 476, 523, 530, 564, 628, 641, 712, 772, 783, 800, 850, 858, 909, 910, 927, 953, 984, 987, 1006, 1018, 1043, 1052, 1062, 1075, 1093, 1117, 1135, 1166, 1173, 1201, 1224, 1246, 1263, 1280, 1314, 1319, 1334, 1337, 1348, 1366, 1370, 1380, 1406, 1408, 1486, 1488, 1492, 1496, 1507, 1534, 1632, 1654, 2290, 3009, 3025, 3030, 3032, 3039, 3046, 3084, 3087, 3095, 3098, 3169, 3171, 3186, 3195, 3208
Zero-point energy: 656 kJ/mol
Entropy at 298.15 K (vibrations below 60 cm^-1 counted as 60): 453.5 J/(mol K)
Rotational constants (GHz): 2.461, 0.295, 0.294